## Enthalpies of isomers, calculated (isolated molecules, 298.15 K, ±0.2 kcal/mol)

### C18H28N2O2

{"isomer": "CC(C)(C)[C@@H]1CO[C@H]2CCNC[C@@H]2[C@@H]1OCc1cccnc1", "enthalpy_above_the_lowest_of_these_kcal_per_mol": 0.0}
{"isomer": "CC(C)(C)[C@@H]1CO[C@@H]2CCNC[C@H]2[C@H]1OCc1cccnc1", "enthalpy_above_the_lowest_of_these_kcal_per_mol": 2.1}
{"isomer": "CC(C)(C)[C@@H]1CO[C@@H]2CCNC[C@@H]2[C@@H]1OCc1cccnc1", "enthalpy_above_the_lowest_of_these_kcal_per_mol": 2.6}
{"isomer": "CC(C)(C)[C@@H]1CO[C@@H]2CCNC[C@@H]2[C@H]1OCc1cccnc1", "enthalpy_above_the_lowest_of_these_kcal_per_mol": 4.5}

### C6H13NO2

{"isomer": "COCN(C)/C=C/CO", "enthalpy_above_the_lowest_of_these_kcal_per_mol": 0.0}
{"isomer": "COCN(C)/C=C\\CO", "enthalpy_above_the_lowest_of_these_kcal_per_mol": 4.0}

### C6H9ClO3S

{"isomer": "CS(=O)(=O)C/C=C\\C(=O)CCl", "enthalpy_above_the_lowest_of_these_kcal_per_mol": 0.0}
{"isomer": "CS(=O)(=O)C/C=C/C(=O)CCl", "enthalpy_above_the_lowest_of_these_kcal_per_mol": 0.1}